## Reaction enthalpies from bond strengths (computed, gas phase, 298.15 K, bond dissociation enthalpies in kcal/mol, machine-learned potential, ±0.5 kcal/mol)

CC(C)CC(=O)NC[N+](=O)[O-] + [H][H] (hydrogen) -> CNC(=O)CC(C)C + O=[NH+][O-]: ΔH -4.0 kcal/mol
  broken: C-N in CC(C)CC(=O)NC[N+](=O)[O-] 55.9, H-H in [H][H] (hydrogen) 104.1
  formed: C-H in CNC(=O)CC(C)C 93.6, N-H in O=[NH+][O-] 70.4

CC(C)CC(=O)NCc1ccccc1 + N (ammonia) -> CC(C)C(N)C(=O)NCc1ccccc1 + [H][H] (hydrogen): ΔH 15.2 kcal/mol
  broken: C-H in CC(C)CC(=O)NCc1ccccc1 95.2, N-H in N (ammonia) 107.2
  formed: C-N in CC(C)C(N)C(=O)NCc1ccccc1 83.1, H-H in [H][H] (hydrogen) 104.1

CC(C)CNC(=O)CBr + BrBr (bromine) -> O=C(CBr)NCBr + CC(C)Br: ΔH -6.3 kcal/mol
  broken: C-C in CC(C)CNC(=O)CBr 82.7, Br-Br in BrBr (bromine) 46.0
  formed: C-Br in O=C(CBr)NCBr 63.8, C-Br in CC(C)Br 71.2

CC(C)CNC(=O)CC(=O)N=[N+]=[N-] + BrBr (bromine) -> CBr (bromomethane) + CC(Br)CNC(=O)CC(=O)N=[N+]=[N-]: ΔH -7.4 kcal/mol
  broken: C-C in CC(C)CNC(=O)CC(=O)N=[N+]=[N-] 89.9, Br-Br in BrBr (bromine) 46.0
  formed: C-Br in CBr (bromomethane) 70.2, C-Br in CC(Br)CNC(=O)CC(=O)N=[N+]=[N-] 73.1

CC(C)CNC(=O)CC(C)(C)C + Cl (hydrogen chloride) -> CC(C)CNC(=O)CC(C)(C)Cl + C (methane): ΔH -0.1 kcal/mol
  broken: C-C in CC(C)CNC(=O)CC(C)(C)C 87.7, Cl-H in Cl (hydrogen chloride) 103.0
  formed: C-Cl in CC(C)CNC(=O)CC(C)(C)Cl 86.1, C-H in C (methane) 104.7

CC(C)CNC(=O)CN + S (hydrogen sulfide) -> CC(C)CS + NCC(N)=O: ΔH 0.8 kcal/mol
  broken: C-N in CC(C)CNC(=O)CN 98.3, S-H in S (hydrogen sulfide) 90.9
  formed: C-S in CC(C)CS 75.0, N-H in NCC(N)=O 113.4